## Tautomers (calculated, gas phase, 298.15 K, from a machine-learned potential, ±2 kJ/mol)

tautomer A	tautomer B	ΔH (A to B) (kJ/mol)	ΔG (A to B) (kJ/mol)	B at equilibrium (%)
NCNC(=O)OCCc1ccccc1	NCN=C(O)OCCc1ccccc1	71.4	77.4	<1
NCNC(=O)OCCl	NCN=C(O)OCCl	93.2	91.7	<1
NCNC(=O)OCF	NCN=C(O)OCF	73.4	78.0	<1
NCNC(=O)OCc1ccccc1	NCN=C(O)OCc1ccccc1	75.0	78.3	<1